Distorted molecules, computed forces (meV/Å, ±9) and positions (Å). Atoms in the order of the SMILES, hydrogens last

## CC(=O)C/C=N\OC(=O)CCl

Energy above the relaxed shape: 1670 meV

{"atoms": ["C", "C", "O", "C", "C", "N", "O", "C", "O", "C", "Cl", "H", "H", "H", "H", "H", "H", "H", "H"],
 "forces": [[-2221.0, 576.0, -1091.0], [2699.0, -1298.0, 1775.0], [-465.0, 1062.0, -933.0], [-1415.0, 2542.0, 3210.0], [724.0, -4445.0, 2881.0], [-723.0, 4030.0, -3140.0], [-465.0, -772.0, -206.0], [-9718.0, -4938.0, -4649.0], [9070.0, 4040.0, 5287.0], [1007.0, 2512.0, 1688.0], [-137.0, 68.0, 322.0], [6.0, -669.0, -887.0], [-587.0, -328.0, 509.0], [933.0, 629.0, 427.0], [176.0, -1008.0, -2031.0], [1671.0, -34.0, -631.0], [-762.0, -247.0, -381.0], [299.0, 12.0, 112.0], [-92.0, -1732.0, -2262.0]],
 "positions": [[-0.328, 2.563, -2.62], [-1.015, 1.308, -2.105], [-1.985, 0.692, -2.459], [-0.199, 0.728, -0.939], [-0.77, -0.439, -0.314], [-0.311, -1.228, 0.706], [0.841, -0.518, 1.218], [1.358, -1.156, 2.333], [2.236, -0.734, 2.827], [0.518, -2.456, 2.734], [1.336, -3.23, 4.096], [-0.299, 3.319, -1.791], [0.674, 2.44, -3.072], [-1.061, 2.848, -3.417], [-0.212, 1.501, -0.02], [0.824, 0.595, -1.104], [-1.639, -0.877, -0.735], [-0.523, -2.225, 2.952], [0.583, -3.131, 1.978]]}

## CC(C)/C=C\[C@H](C)O

Energy above the relaxed shape: 356 meV

{"atoms": ["C", "C", "C", "C", "C", "C", "C", "O", "H", "H", "H", "H", "H", "H", "H", "H", "H", "H", "H", "H", "H", "H"],
 "forces": [[8.0, -5.0, -12.0], [-13.0, 34.0, 36.0], [6.0, 9.0, -13.0], [17.0, -16.0, -10.0], [-62.0, 151.0, 57.0], [-1755.0, 5257.0, 1978.0], [-56.0, 110.0, 13.0], [61.0, 55.0, 124.0], [-10.0, -3.0, 8.0], [-4.0, 1.0, 1.0], [2.0, -5.0, -4.0], [-3.0, -18.0, 27.0], [2.0, -3.0, 3.0], [3.0, -7.0, -7.0], [-7.0, -4.0, 11.0], [2.0, 3.0, 0.0], [7.0, -8.0, -22.0], [1789.0, -5528.0, -2202.0], [8.0, -12.0, 14.0], [-1.0, -4.0, 1.0], [-17.0, -10.0, -2.0], [24.0, 6.0, 0.0]],
 "positions": [[-0.437, -0.63, -2.36], [0.5, -0.378, -1.181], [1.949, -0.308, -1.659], [0.122, 0.902, -0.493], [-0.26, 1.077, 0.775], [-0.378, 0.028, 1.838], [-1.79, -0.079, 2.374], [0.447, 0.37, 2.956], [-1.473, -0.702, -2.034], [-0.366, 0.186, -3.081], [-0.172, -1.554, -2.874], [0.407, -1.211, -0.484], [2.634, -0.151, -0.827], [2.232, -1.228, -2.17], [2.079, 0.518, -2.361], [0.166, 1.781, -1.131], [-0.504, 2.08, 1.112], [-0.106, -0.828, 1.494], [-1.829, -0.81, 3.179], [-2.474, -0.382, 1.583], [-2.111, 0.885, 2.766], [1.327, 0.553, 2.623]]}

## O=Cc1ccc(Oc2ccccc2)cc1

Energy above the relaxed shape: 600 meV

{"atoms": ["O", "C", "C", "C", "C", "C", "O", "C", "C", "C", "C", "C", "C", "C", "C", "H", "H", "H", "H", "H", "H", "H", "H", "H", "H"],
 "forces": [[2026.0, 806.0, 819.0], [-2962.0, -1611.0, -1813.0], [3654.0, 710.0, 1068.0], [-2942.0, 227.0, -562.0], [600.0, -513.0, -55.0], [-160.0, 243.0, -112.0], [-1757.0, -917.0, -1257.0], [2489.0, 1283.0, 1405.0], [-752.0, -453.0, -262.0], [1607.0, 1342.0, -74.0], [-829.0, 337.0, -360.0], [61.0, -2760.0, 1997.0], [-1110.0, 439.0, -1690.0], [-313.0, -1939.0, -1747.0], [-2954.0, 1813.0, 2200.0], [47.0, 154.0, 214.0], [917.0, 335.0, 696.0], [-89.0, -35.0, -38.0], [-184.0, -66.0, -13.0], [-113.0, -25.0, -21.0], [49.0, -242.0, 102.0], [454.0, 1350.0, -618.0], [223.0, -348.0, 696.0], [442.0, 373.0, 290.0], [1599.0, -504.0, -866.0]],
 "positions": [[-1.871, -3.397, -4.043], [-0.866, -2.876, -3.508], [-0.992, -1.987, -2.386], [-2.149, -1.668, -1.737], [-2.217, -0.77, -0.683], [-1.022, -0.256, -0.167], [-1.16, 0.567, 0.924], [-0.068, 1.114, 1.431], [0.6, 0.475, 2.473], [1.677, 1.067, 3.068], [2.179, 2.302, 2.592], [1.514, 2.985, 1.538], [0.406, 2.357, 1.001], [0.203, -0.542, -0.756], [0.234, -1.461, -1.878], [0.129, -3.096, -3.922], [-3.091, -2.067, -2.197], [-3.145, -0.498, -0.208], [0.265, -0.491, 2.816], [2.203, 0.578, 3.878], [3.024, 2.793, 3.056], [1.839, 3.922, 1.225], [-0.115, 2.835, 0.146], [1.126, -0.184, -0.372], [1.151, -1.678, -2.304]]}